# Geometry and vibrations of COCC/N=C\Cl, C4H8ClNO (computed, gas phase, Å, at the energy minimum)

Frequencies (harmonic, cm-1): 31, 98, 102, 116, 210, 234, 388, 435, 450, 597, 763, 796, 870, 987, 1030, 1114, 1127, 1182, 1188, 1240, 1240, 1314, 1323, 1347, 1441, 1480, 1485, 1501, 1514, 1533, 1705, 2989, 2998, 3028, 3041, 3053, 3093, 3144, 3204
Zero-point energy: 76.3 kcal/mol
Entropy at 298.15 K (vibrations below 60 cm^-1 counted as 60): 384.3 J/(mol K)
Rotational constants (GHz): 7.875, 0.728, 0.675

15
COCC/N=C\Cl
C 1.469 1.731 2.133
H -1.604 -0.601 -2.609
C -0.030 -0.064 -0.597
H 0.920 -0.368 -1.053
C -1.221 -1.451 -2.037
Cl 0.826 1.154 3.664
H -0.306 -1.812 -2.516
H -0.375 0.837 -1.116
N 1.151 1.299 1.005
H -0.773 0.525 1.328
H 0.522 -0.664 1.388
O -0.983 -1.094 -0.696
H 2.192 2.522 2.272
C 0.174 0.232 0.870
H -1.962 -2.245 -2.036